## Bond lengths and angles of COC(=O)[C@H](O)[C@@H](C[C@](C)(F)CCl)c1cc([Si](C)(C)C)cnn1 (calculated, gas phase, atoms numbered as in the SMILES, hydrogens last)

| bond | length (Å) |
| --- | --- |
| C1-O2 | 1.436 |
| O2-C3 | 1.325 |
| C3=O4 | 1.209 |
| C3-C5 | 1.517 |
| C5-O6 | 1.407 |
| C5-C7 | 1.538 |
| C7-C8 | 1.535 |
| C8-C9 | 1.520 |
| C9-C10 | 1.511 |
| C9-F11 | 1.409 |
| C9-C12 | 1.523 |
| C12-Cl13 | 1.783 |
| C7-C14 | 1.508 |
| C14:C15 | 1.398 |
| C15:C16 | 1.384 |
| C16-Si17 | 1.881 |
| Si17-C18 | 1.866 |
| Si17-C19 | 1.864 |
| Si17-C20 | 1.864 |
| C16:C21 | 1.403 |
| C21:N22 | 1.329 |
| N22:N23 | 1.333 |
| N23:C14 | 1.334 |

| angle | value (degrees) |
| --- | --- |
| C1-O2-C3 | 114.9 |
| O2-C3-O4 | 124.9 |
| O2-C3-C5 | 112.6 |
| O4-C3-C5 | 122.5 |
| C3-C5-O6 | 108.8 |
| C3-C5-C7 | 110.3 |
| O6-C5-C7 | 111.7 |
| C5-C7-C8 | 110.7 |
| C5-C7-C14 | 110.3 |
| C8-C7-C14 | 113.1 |
| C7-C8-C9 | 114.2 |
| C8-C9-C10 | 111.5 |
| C8-C9-F11 | 106.9 |
| C8-C9-C12 | 114.7 |